Reaction enthalpies from bond strengths (calculated, isolated molecules, 298.15 K, bond dissociation enthalpies in kJ/mol, ±2 kJ/mol)

NCc1ccc(CCl)cc1 + N → NCCl + NCc1ccccc1; broken C-C in NCc1ccc(CCl)cc1 422.8, N-H in N 448.6; formed C-N in NCCl 372.5, C-H in NCc1ccccc1 471.9; ΔH 871.4 - 844.4 = 27.0 kJ/mol

CC(=O)CN1C=CCC1 + O → CO + O=CCN1C=CCC1; broken C-C in CC(=O)CN1C=CCC1 349.0, O-H in O 496.4; formed C-O in CO 384.1, C-H in O=CCN1C=CCC1 368.3; ΔH 845.4 - 752.4 = 93.0 kJ/mol

COC(=O)C1COC(=O)C1 + C → CC1COC(=O)C1 + COC=O; broken C-C in COC(=O)C1COC(=O)C1 379.9, C-H in C 438.0; formed C-C in CC1COC(=O)C1 371.3, C-H in COC=O 415.9; ΔH 817.9 - 787.2 = 30.7 kJ/mol